# Bond dissociation enthalpy by substituent, computed (gas phase, 298.15 K, machine-learned potential, ±2 kJ/mol)

substituent	molecule	product	bond dissociation enthalpy (kJ/mol)
dimethylamino	CN(C)c1ccccc1C1CC1	CN(C)c1ccc[c]c1C1CC1 + [H]	465.1
phenyl	c1ccc(-c2ccccc2C2CC2)cc1	[c]1cccc(-c2ccccc2)c1C1CC1 + [H]	465.5
ethyl	CCc1ccccc1C1CC1	CCc1ccc[c]c1C1CC1 + [H]	467.2
cyano	N#Cc1ccccc1C1CC1	N#Cc1ccc[c]c1C1CC1 + [H]	468.3
chloro	Clc1ccccc1C1CC1	Clc1ccc[c]c1C1CC1 + [H]	468.6
bromo	Brc1ccccc1C1CC1	Brc1ccc[c]c1C1CC1 + [H]	468.6
acetamido	CC(=O)Nc1ccccc1C1CC1	CC(=O)Nc1ccc[c]c1C1CC1 + [H]	471.3
nitro	O=[N+]([O-])c1ccccc1C1CC1	O=[N+]([O-])c1ccc[c]c1C1CC1 + [H]	474.0